Distorted molecules, calculated positions (Å) and forces (eV/Å, ±0.009). Atoms in the order of the SMILES, hydrogens last

# C=CC[C@@H]1O[C@@H]1CC(=O)O

Energy above the relaxed shape: 7.48 eV

atom x y z Fx Fy Fz
C1 -0.54 2.26 -2.05 1.24 8.13 -4.24
C2 -0.33 1.41 -1.25 6.55 -8.94 9.57
C3 -0.99 0.06 -1.01 -1.41 2.73 -7.36
C4 -0.22 -1.17 -1.16 -3.82 0.68 10.48
O5 -0.70 -2.29 -0.34 0.08 0.36 -1.79
C6 0.42 -1.65 0.29 -3.36 1.36 -4.26
C7 0.12 -1.11 1.70 2.66 0.54 -9.20
C8 1.14 -0.17 2.02 -6.71 -4.36 2.46
O9 1.98 0.26 1.41 5.74 3.45 -3.14
O10 0.78 -0.05 3.27 4.01 5.08 3.20
H11 -0.11 3.17 -2.22 1.99 1.77 0.51
H12 -1.24 2.24 -2.64 -7.53 -0.89 -5.99
H13 0.65 1.67 -0.73 -1.23 -1.12 0.40
H14 -1.89 0.26 -1.91 1.94 -1.37 2.27
H15 -1.49 0.18 -0.18 -2.81 -0.04 4.84
H16 0.36 -1.09 -1.89 4.66 -1.43 -6.14
H17 1.21 -2.18 -0.13 2.46 -0.84 1.19
H18 -0.84 -0.90 1.70 -4.18 1.66 0.47
H19 0.27 -1.97 2.06 0.98 -6.08 4.60
H20 1.47 0.69 3.38 -1.28 -0.68 2.10

# CO[SiH2]CC(C)C

Energy above the relaxed shape: 1.85 eV

atom x y z Fx Fy Fz
C1 3.01 -0.77 1.18 3.87 6.74 3.08
O2 2.03 -0.07 0.57 -1.90 -0.62 -1.41
Si3 1.14 -1.12 -0.33 -0.91 -0.14 -0.74
C4 -0.22 -0.14 -1.13 -0.03 -0.03 -0.05
C5 -1.08 0.71 -0.18 0.01 -0.02 -0.03
C6 -1.92 -0.17 0.74 0.00 0.00 0.01
C7 -1.98 1.64 -0.98 0.00 -0.02 0.00
H8 2.85 -1.23 2.09 -1.09 -1.92 1.55
H9 3.89 -0.98 0.67 0.84 -1.21 -1.46
H10 3.60 0.35 1.80 -0.84 -2.92 -1.06
H11 2.00 -1.75 -1.36 0.01 0.04 0.06
H12 0.64 -2.21 0.55 0.04 0.05 0.02
H13 -0.86 -0.83 -1.69 -0.02 0.02 -0.01
H14 0.25 0.51 -1.87 0.00 -0.01 0.01
H15 -0.41 1.32 0.43 0.00 0.02 0.01
H16 -1.30 -0.81 1.37 0.00 0.00 0.00
H17 -2.53 0.45 1.40 0.00 0.00 0.01
H18 -2.58 -0.81 0.16 0.01 0.00 0.00
H19 -1.40 2.29 -1.64 0.00 0.01 0.00
H20 -2.58 2.27 -0.33 -0.01 0.00 0.01
H21 -2.67 1.06 -1.61 0.01 0.01 0.01